Distorted molecules, calculated positions (Å) and forces (eV/Å, ±0.009). Atoms in the order of the SMILES, hydrogens last

**O=C(O)[C@@H](C[SiH3])CCO**

Energy above the relaxed shape: 1.209 eV

O1: at (-1.233, 1.687, -0.237); force (-4.518, 5.023, 2.111)
C2: at (-0.443, 1.040, -0.723); force (5.026, -7.378, -2.108)
O3: at (0.172, 1.124, -1.926); force (0.128, -0.454, 0.953)
C4: at (0.067, -0.266, -0.087); force (1.083, 2.377, 3.692)
C5: at (1.197, 0.220, 0.971); force (0.839, -0.473, -0.277)
Si6: at (2.731, 1.128, 0.223); force (-0.875, -0.819, -0.496)
C7: at (-1.027, -0.921, 0.744); force (1.718, -1.069, 0.712)
C8: at (-1.926, -1.659, -0.153); force (-4.316, -1.727, 0.555)
O9: at (-2.576, -0.855, -1.166); force (1.448, -2.695, -0.659)
H10: at (-0.121, 1.938, -2.248); force (-0.529, 2.235, -1.529)
H11: at (0.605, -0.896, -0.735); force (0.004, -0.829, -1.116)
H12: at (1.665, -0.661, 1.529); force (-0.800, 0.800, -0.854)
H13: at (0.770, 0.849, 1.766); force (-0.141, -0.083, -0.300)
H14: at (2.385, 2.438, -0.361); force (0.022, 0.100, 0.180)
H15: at (3.283, 0.312, -0.909); force (-0.109, 0.146, 0.349)
H16: at (3.738, 1.228, 1.269); force (0.266, 0.177, 0.251)
H17: at (-1.530, -0.223, 1.425); force (-0.018, 0.126, -0.592)
H18: at (-0.559, -1.669, 1.468); force (-0.424, 0.741, -1.006)
H19: at (-2.783, -2.158, 0.524); force (1.587, 0.938, -1.322)
H20: at (-1.523, -2.514, -0.706); force (0.483, 0.445, 0.221)
H21: at (-2.830, -0.066, -0.782); force (-0.873, 2.418, 1.235)

**CC/C=C/[C@@H]1C[C@@H]1Cl**

Energy above the relaxed shape: 2.190 eV

C1: at (-1.566, 0.801, -2.260); force (-7.009, 3.681, 4.208)
C2: at (-1.994, 0.006, -0.951); force (-0.396, -2.657, -1.933)
C3: at (-0.912, 0.029, -0.001); force (-0.926, 6.596, 1.952)
C4: at (-0.228, -0.914, 0.510); force (4.445, 1.009, 3.011)
C5: at (0.984, -0.805, 1.515); force (-4.168, -0.572, -1.233)
C6: at (1.731, 0.430, 1.688); force (-0.034, 4.903, 3.096)
C7: at (2.363, -0.656, 1.056); force (1.776, -2.597, -1.243)
Cl8: at (2.707, -0.703, -0.696); force (-0.069, 0.290, 0.679)
H9: at (-1.565, 1.916, -1.859); force (0.788, -2.016, -1.042)
H10: at (-2.492, 0.847, -2.896); force (1.314, -0.456, -0.052)
H11: at (-0.723, 0.479, -2.651); force (3.765, -1.346, -1.964)
H12: at (-2.928, 0.346, -0.447); force (0.567, 0.027, -0.820)
H13: at (-2.110, -1.136, -1.180); force (-0.296, 1.897, -0.042)
H14: at (-0.797, 1.148, 0.470); force (0.207, -2.544, -1.109)
H15: at (-0.338, -1.827, 0.141); force (-0.545, -4.089, -1.378)
H16: at (0.690, -1.381, 2.376); force (0.790, -0.244, 0.330)
H17: at (1.587, 1.223, 0.976); force (-0.697, 0.407, 0.104)
H18: at (2.008, 0.878, 2.783); force (-0.383, -1.476, -2.844)
H19: at (3.114, -1.152, 1.596); force (0.869, -0.816, 0.280)

**C#CCCc1cccc(C(C)C)c1**

Energy above the relaxed shape: 2.159 eV

C1: at (1.451, -3.096, -0.258); force (0.072, 0.333, -0.234)
C2: at (1.973, -2.211, -0.883); force (-0.838, -1.419, 0.462)
C3: at (2.620, -1.243, -1.656); force (1.024, 3.943, -0.927)
C4: at (1.673, -0.034, -2.201); force (-5.015, -6.144, 5.888)
C5: at (1.009, 0.659, -0.918); force (2.022, -1.522, -3.960)
C6: at (1.714, 1.681, -0.377); force (2.146, 2.994, 0.595)
C7: at (1.224, 2.453, 0.678); force (-2.726, -3.110, -0.381)
C8: at (-0.047, 1.938, 1.171); force (1.306, 2.963, 2.179)
C9: at (-0.720, 0.843, 0.665); force (1.999, 1.179, -0.684)
C10: at (-1.920, 0.404, 1.278); force (-4.420, -1.070, 2.326)
C11: at (-1.843, -1.029, 1.927); force (-0.062, -0.614, -4.616)
C12: at (-3.165, 0.517, 0.322); force (0.470, -4.371, -1.406)
C13: at (-0.181, 0.232, -0.456); force (-0.860, -0.653, 0.611)
H14: at (0.966, -3.870, 0.246); force (-0.319, -0.526, 0.458)
H15: at (3.136, -1.609, -2.533); force (0.125, -0.550, -0.052)
H16: at (3.384, -0.741, -1.011); force (-0.350, -0.364, -0.525)
H17: at (2.176, 0.588, -2.732); force (3.153, 3.911, -3.551)
H18: at (0.827, -0.590, -2.735); force (1.208, 1.135, 0.242)
H19: at (2.683, 2.015, -0.828); force (-0.864, -0.588, 0.285)
H20: at (1.739, 3.269, 1.112); force (0.237, 0.579, 0.300)
H21: at (-0.468, 2.499, 2.095); force (0.493, -1.145, -1.658)
H22: at (-2.189, 1.063, 2.125); force (0.407, 0.017, -0.278)
H23: at (-2.773, -1.387, 2.315); force (-0.540, 0.128, 0.411)
H24: at (-1.050, -1.150, 2.586); force (1.295, 0.092, 1.423)
H25: at (-1.585, -1.759, 1.034); force (-0.508, 1.152, 1.612)
H26: at (-2.906, -0.257, -0.633); force (-0.955, 2.009, 2.383)
H27: at (-4.169, 0.167, 0.752); force (1.635, 0.382, -0.324)
H28: at (-3.306, 1.464, -0.108); force (0.068, 1.389, -0.415)
H29: at (-0.652, -0.625, -0.903); force (-0.200, -0.131, -0.161)

**C#CC/C=C\C=C\C=O**

Energy above the relaxed shape: 0.290 eV

C1: at (1.974, -0.389, -3.301); force (-0.032, 0.015, 0.018)
C2: at (0.994, -0.030, -2.698); force (0.043, -0.011, -0.027)
C3: at (-0.197, 0.379, -1.952); force (-0.024, -0.008, 0.004)
C4: at (-0.778, -0.768, -1.173); force (-0.033, -0.060, -0.038)
C5: at (-0.839, -0.874, 0.164); force (0.071, 0.114, -0.127)
C6: at (-0.329, 0.091, 1.115); force (-0.625, -1.102, 1.866)
C7: at (-0.458, -0.126, 2.484); force (2.928, 5.277, -3.562)
C8: at (0.136, 0.958, 3.345); force (-0.730, -1.320, 0.101)
O9: at (0.089, 0.896, 4.554); force (0.147, 0.269, 0.097)
H10: at (2.840, -0.697, -3.832); force (0.002, -0.005, -0.003)
H11: at (-0.946, 0.741, -2.660); force (0.008, 0.005, 0.010)
H12: at (0.052, 1.217, -1.305); force (0.008, 0.009, 0.002)
H13: at (-1.169, -1.582, -1.771); force (0.004, 0.007, -0.008)
H14: at (-1.295, -1.762, 0.585); force (-0.001, -0.001, -0.011)
H15: at (0.165, 0.979, 0.738); force (-0.010, -0.020, 0.261)
H16: at (-0.896, -0.917, 2.903); force (-1.660, -3.004, 1.558)
H17: at (0.619, 1.814, 2.839); force (-0.095, -0.164, -0.139)

**CO[C@@H](C=O)/C=C\N(C)C**

Energy above the relaxed shape: 0.376 eV

C1: at (-0.360, -1.263, 3.249); force (-0.071, -1.616, -0.322)
O2: at (-1.023, -1.301, 1.963); force (0.828, 0.617, 1.182)
C3: at (-0.153, -0.790, 0.951); force (-0.236, -1.421, 0.318)
C4: at (0.930, -1.867, 0.673); force (-3.127, 0.401, 0.618)
O5: at (2.052, -1.607, 0.451); force (2.879, 0.346, -0.559)
C6: at (-1.016, -0.694, -0.249); force (0.787, 0.207, 0.289)
C7: at (-0.838, 0.028, -1.348); force (-1.538, 0.755, -2.534)
N8: at (0.099, 0.942, -1.766); force (0.487, -0.518, 0.879)
C9: at (1.085, 1.406, -0.827); force (0.469, 1.556, 0.282)
C10: at (-0.323, 1.923, -2.712); force (2.319, 0.817, -1.482)
H11: at (0.532, -1.941, 3.236); force (-0.551, 0.515, 0.012)
H12: at (-0.024, -0.279, 3.550); force (-0.125, 0.385, -0.178)
H13: at (-1.061, -1.674, 3.995); force (0.243, 0.329, -0.443)
H14: at (0.334, 0.119, 1.263); force (0.050, 0.342, 0.102)
H15: at (0.508, -2.884, 0.669); force (0.067, -0.275, -0.015)
H16: at (-1.820, -1.383, -0.264); force (-0.604, -0.490, 0.048)
H17: at (-1.623, -0.070, -2.160); force (0.897, -0.145, 1.138)
H18: at (1.612, 0.614, -0.318); force (-0.001, -0.358, -0.081)
H19: at (1.837, 2.022, -1.355); force (-0.334, -0.446, 0.066)
H20: at (0.669, 2.098, -0.051); force (-0.005, -0.483, -0.401)
H21: at (0.605, 2.332, -3.281); force (-1.400, -0.798, 0.879)
H22: at (-0.766, 2.799, -2.277); force (-0.594, 0.429, 0.434)
H23: at (-0.962, 1.484, -3.453); force (-0.441, -0.146, -0.231)

**NC[C@@H](C=O)CCO**

Energy above the relaxed shape: 1.347 eV

N1: at (-1.493, -0.513, -0.815); force (-2.375, -2.647, -3.249)
C2: at (-0.125, -0.985, -1.136); force (-0.440, 0.692, 0.346)
C3: at (0.850, -0.029, -0.527); force (1.794, -3.710, 2.398)
C4: at (0.746, 1.281, -0.968); force (1.365, 4.417, -0.523)
O5: at (0.036, 1.722, -1.825); force (-1.307, 0.118, -1.155)
C6: at (0.961, -0.029, 1.051); force (0.693, 0.012, -0.743)
C7: at (-0.243, 0.522, 1.835); force (0.129, -4.634, -3.738)
O8: at (-1.320, -0.381, 1.870); force (-0.708, -0.360, -1.698)
H9: at (-1.698, 0.270, -1.462); force (0.247, -0.322, 0.729)
H10: at (-2.191, -1.312, -1.243); force (2.022, 2.435, 1.541)
H11: at (0.178, -1.048, -2.173); force (-0.695, -0.004, -0.599)
H12: at (-0.004, -1.962, -0.722); force (0.130, -0.595, 0.422)
H13: at (1.851, -0.406, -0.881); force (-0.501, 0.529, 0.372)
H14: at (1.448, 2.034, -0.502); force (-0.216, -0.664, 0.094)
H15: at (1.171, -1.064, 1.320); force (-0.229, 0.020, 0.292)
H16: at (1.891, 0.535, 1.315); force (-0.742, -0.192, -0.186)
H17: at (-0.496, 1.416, 1.474); force (-1.205, 3.741, -1.481)
H18: at (0.053, 0.593, 2.754); force (1.706, 0.757, 5.447)
H19: at (-1.582, -0.519, 0.889); force (0.329, 0.408, 1.731)